**Reaction enthalpies from bond strengths, calculated (isolated molecules, 298.15 K, bond dissociation enthalpies in kJ/mol, ±2 kJ/mol)**

CCC1COC(CN)C1 + water, O → hydroxylamine, NO + CCC1COC(C)C1: ΔH 168 kJ/mol
  broken: N-C in CCC1COC(CN)C1 367, O-H in water, O 496
  formed: N-O in hydroxylamine, NO 266, C-H in CCC1COC(C)C1 429

C#CCC(C)C(F)(F)F + methane, C → ethane, CC + C#CCCC(F)(F)F: ΔH 18 kJ/mol
  broken: C-C in C#CCC(C)C(F)(F)F 389, C-H in methane, C 438
  formed: C-C in ethane, CC 377, C-H in C#CCCC(F)(F)F 432

NCCNC(=O)OCF + hydrogen sulfide, S → NCCNC(=O)OCS + hydrogen fluoride, F: ΔH -18 kJ/mol
  broken: C-F in NCCNC(=O)OCF 485, S-H in hydrogen sulfide, S 380
  formed: C-S in NCCNC(=O)OCS 313, F-H in hydrogen fluoride, F 570

CC(C)(C)CSCF + water, O → CC(C)(C)CSCO + hydrogen fluoride, F: ΔH -5 kJ/mol
  broken: C-F in CC(C)(C)CSCF 438, O-H in water, O 496
  formed: C-O in CC(C)(C)CSCO 369, F-H in hydrogen fluoride, F 570